**Reaction energies (calculated, gas phase, 298.15 K, ±0.6 kcal/mol)**

{"reaction": "CC(N)OC(F)(F)F + ClCl ⇌ NC(CCl)OC(F)(F)F + Cl", "type": "chlorination of a saturated carbon", "reaction_enthalpy_kcal_per_mol": -25.1, "delta_g_kcal_per_mol": -24.6, "log10_k": 18.0}
{"reaction": "CC(N)OC(F)(F)F + C ⇌ CC + NCOC(F)(F)F", "type": "exchange of groups with methane", "reaction_enthalpy_kcal_per_mol": 7.9, "delta_g_kcal_per_mol": 6.6, "log10_k": -4.8}
{"reaction": "CC(N)Oc1ccccc1 + ClCl ⇌ CC(N)(Cl)Oc1ccccc1 + Cl", "type": "chlorination of a saturated carbon", "reaction_enthalpy_kcal_per_mol": -31.9, "delta_g_kcal_per_mol": -31.0, "log10_k": 22.7}
{"reaction": "CC(N)Oc1ccccc1 + ClCl ⇌ CC(N)Oc1ccc(Cl)cc1 + Cl", "type": "chlorination of the aromatic ring", "reaction_enthalpy_kcal_per_mol": -29.0, "delta_g_kcal_per_mol": -28.5, "log10_k": 20.9}
{"reaction": "CC(N)S + ClCl ⇌ CC(N)(S)Cl + Cl", "type": "chlorination of a saturated carbon", "reaction_enthalpy_kcal_per_mol": -32.3, "delta_g_kcal_per_mol": -31.3, "log10_k": 22.9}
{"reaction": "CC(N)S + C ⇌ CC + NCS", "type": "exchange of groups with methane", "reaction_enthalpy_kcal_per_mol": 5.7, "delta_g_kcal_per_mol": 4.8, "log10_k": -3.5}